**Computed enthalpies of homolysis of CC(CO)c1ccc([N+](=O)[O-])cc1 (isolated molecules, 298.15 K, machine-learned potential, ±0.6 kcal/mol)**

bond: radicals formed; enthalpy of homolysis (kcal/mol)
C-C: [CH3] + O=[N+]([O-])c1ccc([CH]CO)cc1; 78.2
C-C: C[CH]c1ccc([N+](=O)[O-])cc1 + [CH2]O; 73.1
C-O: [CH2]C(C)c1ccc([N+](=O)[O-])cc1 + [OH]; 94.8
C-C: C[CH]CO + O=[N+]([O-])c1cc[c]cc1; 103.0
C-H: [CH2]C(CO)c1ccc([N+](=O)[O-])cc1 + [H]; 101.5
C-H: C[C](CO)c1ccc([N+](=O)[O-])cc1 + [H]; 87.8
C-H: CC([CH]O)c1ccc([N+](=O)[O-])cc1 + [H]; 95.1
O-H: CC(C[O])c1ccc([N+](=O)[O-])cc1 + [H]; 105.7
C-H: CC(CO)c1[c]cc([N+](=O)[O-])cc1 + [H]; 113.2
C-H: CC(CO)c1c[c]c([N+](=O)[O-])cc1 + [H]; 115.5
C-N: CC(CO)c1cc[c]cc1 + O=[N+][O-]; 73.8